Reaction energies (computed, gas phase, 298.15 K, ±0.5 kcal/mol):

reaction	type	ΔH (kcal/mol)
C=COCCl + water, O -> C=COCO + hydrogen chloride, Cl	exchange of chlorine for hydroxyl	0.4
C=COCCl + 1,3-butadiene, C=CC=C -> ClCOC1CC=CCC1	Diels-Alder reaction with 1,3-butadiene	-40.0
CC(N)(F)C#N + water, O -> CC(N)(F)C(N)=O	addition of water to the C≡N bond	-21.5
CC(N)(F)C#N + methane, C -> acetonitrile, CC#N + CC(N)F	exchange of groups with methane	-3.0
O=Cn1cccn1 + chlorine, ClCl -> O=Cn1cc(Cl)cn1 + hydrogen chloride, Cl	chlorination of the aromatic ring	-25.2
O=Cn1cccn1 + chlorine, ClCl -> O=Cn1nccc1Cl + hydrogen chloride, Cl	chlorination of the aromatic ring	-22.3